Bond lengths and angles, computed (isolated molecules, atoms numbered as in the SMILES, hydrogens last)

**C=C/C=C(\C(=O)P(C)C)[C@H]1CO1**

bond	length (Å)
C1=C2	1.340
C2-C3	1.451
C3=C4	1.348
C4-C5	1.493
C5=O6	1.221
C5-P7	1.860
P7-C8	1.841
P7-C9	1.828
C4-C10	1.491
C10-C11	1.467
C11-O12	1.430
O12-C10	1.422
C1-H13	1.082
C1-H14	1.080
C2-H15	1.082
C3-H16	1.085
C8-H17	1.088
C8-H18	1.090
C8-H19	1.090
C9-H20	1.089
C9-H21	1.087
C9-H22	1.089
C10-H23	1.082
C11-H24	1.082
C11-H25	1.083

angle	value (degrees)
C1-C2-C3	121.5
C2-C3-C4	128.6
C3-C4-C5	127.3
C3-C4-C10	119.8
C5-C4-C10	112.9
C4-C5-O6	119.2
C4-C5-P7	121.6
O6-C5-P7	119.2
C5-P7-C8	99.5
C5-P7-C9	97.6
C8-P7-C9	101.1
C4-C10-C11	120.8
C4-C10-O12	116.8
C11-C10-O12	59.3

**CC(=O)COC(=O)CP(C)(C)=O**

bond	length (Å)
C1-C2	1.501
C2=O3	1.208
C2-C4	1.520
C4-O5	1.415
O5-C6	1.354
C6=O7	1.204
C6-C8	1.492
C8-P9	1.833
P9-C10	1.795
P9-C11	1.794
P9=O12	1.475
C1-H13	1.091
C1-H14	1.085
C1-H15	1.090
C4-H16	1.090
C4-H17	1.089
C8-H18	1.089
C8-H19	1.088
C10-H20	1.089
C10-H21	1.089
C10-H22	1.088
C11-H23	1.089
C11-H24	1.089
C11-H25	1.088

angle	value (degrees)
C1-C2-O3	123.3
C1-C2-C4	115.3
O3-C2-C4	121.4
C2-C4-O5	112.0
C4-O5-C6	113.6
O5-C6-O7	122.7
O5-C6-C8	111.6
O7-C6-C8	125.6
C6-C8-P9	115.0
C8-P9-C10	105.0
C8-P9-C11	105.5
C8-P9-O12	110.3
C10-P9-C11	105.4
C10-P9-O12	115.1

**CS(=O)(=O)c1ccnnc1S(=O)(=O)NCCO**

bond	length (Å)
C1-S2	1.758
S2=O3	1.433
S2=O4	1.432
S2-C5	1.799
C5:C6	1.377
C6:C7	1.394
C7:N8	1.326
N8:N9	1.333
N9:C10	1.325
C10-S11	1.807
S11=O12	1.427
S11=O13	1.419
S11-N14	1.605
N14-C15	1.463
C15-C16	1.513
C16-O17	1.422
C10:C5	1.408
C1-H18	1.084
C1-H19	1.089
C1-H20	1.087
C6-H21	1.080
C7-H22	1.081
N14-H23	1.014
C15-H24	1.087
C15-H25	1.088
C16-H26	1.092
C16-H27	1.093
O17-H28	0.958

angle	value (degrees)
C1-S2-O3	109.8
C1-S2-O4	107.7
C1-S2-C5	105.5
O3-S2-O4	119.4
O3-S2-C5	108.3
O4-S2-C5	105.2
S2-C5-C6	115.3
S2-C5-C10	128.1
C6-C5-C10	116.4
C5-C6-C7	117.9
C6-C7-N8	123.4
C7-N8-N9	118.9
N8-N9-C10	120.9
N9-C10-S11	113.0

**COC(=O)c1cccc(OCCl)c1**

bond	length (Å)
C1-O2	1.431
O2-C3	1.341
C3=O4	1.207
C3-C5	1.488
C5:C6	1.390
C6:C7	1.392
C7:C8	1.385
C8:C9	1.394
C9-O10	1.372
O10-C11	1.382
C11-Cl12	1.794
C9:C13	1.386
C13:C5	1.397
C1-H14	1.087
C1-H15	1.087
C1-H16	1.083
C6-H17	1.078
C7-H18	1.080
C8-H19	1.080
C11-H20	1.087
C11-H21	1.082
C13-H22	1.079

angle	value (degrees)
C1-O2-C3	114.2
O2-C3-O4	123.3
O2-C3-C5	112.5
O4-C3-C5	124.2
C3-C5-C6	122.1
C3-C5-C13	116.8
C6-C5-C13	121.1
C5-C6-C7	119.1
C6-C7-C8	120.5
C7-C8-C9	119.8
C8-C9-O10	115.0
C8-C9-C13	120.6
O10-C9-C13	124.4
C9-O10-C11	118.2

**NCCO[C@H]1CCCCO1**

bond	length (Å)
N1-C2	1.460
C2-C3	1.506
C3-O4	1.424
O4-C5	1.383
C5-C6	1.512
C6-C7	1.526
C7-C8	1.524
C8-C9	1.518
C9-O10	1.419
O10-C5	1.416
N1-H11	1.012
N1-H12	1.011
C2-H13	1.096
C2-H14	1.090
C3-H15	1.095
C3-H16	1.090
C5-H17	1.105
C6-H18	1.091
C6-H19	1.090
C7-H20	1.090
C7-H21	1.094
C8-H22	1.092
C8-H23	1.091
C9-H24	1.098
C9-H25	1.087

angle	value (degrees)
N1-C2-C3	109.6
C2-C3-O4	107.3
C3-O4-C5	113.4
O4-C5-C6	109.1
O4-C5-O10	108.3
C6-C5-O10	111.0
C5-C6-C7	109.9
C6-C7-C8	110.1
C7-C8-C9	109.7
C8-C9-O10	111.1
C9-O10-C5	111.5

**O=C(N[C@H]1CCCNC1)[C@@H]1CCCSCC1**

bond	length (Å)
O1=C2	1.220
C2-N3	1.359
N3-C4	1.450
C4-C5	1.522
C5-C6	1.525
C6-C7	1.521
C7-N8	1.456
N8-C9	1.454
C2-C10	1.519
C10-C11	1.537
C11-C12	1.526
C12-C13	1.527
C13-S14	1.808
S14-C15	1.808
C15-C16	1.521
C9-C4	1.525
C16-C10	1.538
N3-H17	1.004
C4-H18	1.091
C5-H19	1.091
C5-H20	1.096
C6-H21	1.090
C6-H22	1.091
C7-H23	1.102
C7-H24	1.089
N8-H25	1.010
C9-H26	1.089
C9-H27	1.103
C10-H28	1.096
C11-H29	1.090
C11-H30	1.089
C12-H31	1.094
C12-H32	1.091
C13-H33	1.091
C13-H34	1.089
C15-H35	1.090
C15-H36	1.093
C16-H37	1.091
C16-H38	1.095

angle	value (degrees)
O1-C2-N3	122.3
O1-C2-C10	122.0
N3-C2-C10	115.7
C2-N3-C4	122.3
N3-C4-C5	109.8
N3-C4-C9	111.2
C5-C4-C9	110.2
C4-C5-C6	110.8
C5-C6-C7	110.5
C6-C7-N8	109.0
C7-N8-C9	111.5
N8-C9-C4	108.9
C2-C10-C11	109.6
C2-C10-C16	106.4